Isomers, computed (isolated molecules, 298.15 K, ±0.8 kJ/mol):

C6H14N2

| isomer | ΔH relative to the lowest isomer listed (kJ/mol) |
| --- | --- |
| CN(C)[C@@H]1CC[C@H]1N | 0.0 |
| CN(C)[C@@H]1CC[C@@H]1N | 9.9 |

C7H14N2O2

| isomer | ΔH relative to the lowest isomer listed (kJ/mol) |
| --- | --- |
| NC[C@@H]1CCC[C@H](C(N)=O)O1 | 0.0 |
| NC[C@@H]1CCC[C@@H](C(N)=O)O1 | 8.6 |